# Calculated geometry (isolated molecules, Å, at the energy minimum)

24
C7H11F3O2S
H -2.1981 -0.8122 2.7450
F 2.4630 2.3823 -0.3995
H 0.0222 0.6927 -1.7539
C 1.4882 2.1178 -1.2830
C 0.7902 0.8201 -0.9894
O -1.7698 -2.6593 0.6946
H 0.8225 1.2232 1.1291
H 0.2194 -0.9631 1.7216
C 0.8464 -1.4721 -0.3263
H 1.4203 -2.2608 0.1509
F 2.0519 2.1100 -2.4963
H 0.2178 -1.9394 -1.0846
H 2.0690 -0.6746 -1.9608
H -2.5365 0.6141 1.7046
O -2.2029 -0.6953 -0.7629
H 2.5844 -0.1746 -0.3478
C 0.1426 0.7896 0.3957
S -1.7234 -1.2427 0.4761
C -0.0365 -0.7112 0.6934
F 0.6389 3.1532 -1.2456
C -2.6022 -0.4655 1.7980
C 1.7163 -0.3925 -0.9719
H -3.6346 -0.7894 1.6883
H -0.7890 1.3498 0.4246

Structure: CS(=O)(=O)[C@H]1CC[C@H](C(F)(F)F)C1

25
C7H13NO3S
H -0.2554 1.1189 -1.9197
C 0.8828 -0.7109 -1.4510
H -1.9392 -2.8419 2.9628
H 0.8905 -0.8495 -2.5286
H 0.1938 3.6008 -1.2014
H 0.4529 -0.9394 1.2390
H -0.3458 -2.1619 2.9138
H -0.9459 1.0107 0.7964
C 0.1865 0.6171 -1.0597
O 1.8387 1.2818 0.8566
O 2.4097 1.9289 -1.4705
N -1.2344 -2.3161 2.4798
H -1.8282 0.1217 -0.4491
H 1.9214 -0.7004 -1.1204
O -2.5864 -2.0263 0.6960
H 1.3140 3.9703 0.1362
C 0.5689 3.2714 -0.2366
S 1.4262 1.7391 -0.4431
H -0.7741 -2.1088 -1.2833
C -0.8516 0.2574 0.0158
C 0.1005 -1.7985 -0.7101
H 0.7055 -2.6794 -0.5039
H -0.2330 3.1563 0.4861
C -0.3864 -1.0943 0.5584
C -1.5108 -1.8470 1.2368

Structure: CS(=O)(=O)[C@H]1CC[C@H](C(N)=O)C1